Computed effects of one substituent (gas phase, 298.15 K, machine-learned potential, ±0.5 kcal/mol)

**Bond dissociation enthalpy**

{"substituent": "mercapto", "molecule": "CN(CS)C(=O)CC#N", "product": "CN(CS)C(=O)[CH]C#N + [H]", "bond_dissociation_enthalpy_kcal_per_mol": 92.6}
{"substituent": "tert-butyl", "molecule": "CN(CC(C)(C)C)C(=O)CC#N", "product": "CN(CC(C)(C)C)C(=O)[CH]C#N + [H]", "bond_dissociation_enthalpy_kcal_per_mol": 91.8}
{"substituent": "ethynyl", "molecule": "C#CCN(C)C(=O)CC#N", "product": "C#CCN(C)C(=O)[CH]C#N + [H]", "bond_dissociation_enthalpy_kcal_per_mol": 92.2}
{"substituent": "fluoro", "molecule": "CN(CF)C(=O)CC#N", "product": "CN(CF)C(=O)[CH]C#N + [H]", "bond_dissociation_enthalpy_kcal_per_mol": 92.8}
{"substituent": "4-methylphenyl", "molecule": "Cc1ccc(CN(C)C(=O)CC#N)cc1", "product": "Cc1ccc(CN(C)C(=O)[CH]C#N)cc1 + [H]", "bond_dissociation_enthalpy_kcal_per_mol": 91.9}
{"substituent": "amino", "molecule": "CN(CN)C(=O)CC#N", "product": "CN(CN)C(=O)[CH]C#N + [H]", "bond_dissociation_enthalpy_kcal_per_mol": 92.3}
{"substituent": "ethyl", "molecule": "CCCN(C)C(=O)CC#N", "product": "CCCN(C)C(=O)[CH]C#N + [H]", "bond_dissociation_enthalpy_kcal_per_mol": 92.2}
{"substituent": "H", "molecule": "CN(C)C(=O)CC#N", "product": "CN(C)C(=O)[CH]C#N + [H]", "bond_dissociation_enthalpy_kcal_per_mol": 92.0}

**Proton affinity**

{"substituent": "nitro", "molecule": "O=[N+]([O-])c1ncccc1-c1ccccc1", "product": "O=[N+]([O-])c1[nH+]cccc1-c1ccccc1", "proton_affinity_kcal_per_mol": 212.3}
{"substituent": "ethynyl", "molecule": "C#Cc1ncccc1-c1ccccc1", "product": "C#Cc1[nH+]cccc1-c1ccccc1", "proton_affinity_kcal_per_mol": 227.0}
{"substituent": "cyanomethyl", "molecule": "N#CCc1ncccc1-c1ccccc1", "product": "N#CCc1[nH+]cccc1-c1ccccc1", "proton_affinity_kcal_per_mol": 222.7}
{"substituent": "H", "molecule": "c1ccc(-c2cccnc2)cc1 (3-phenylpyridine)", "product": "c1ccc(-c2ccc[nH+]c2)cc1", "proton_affinity_kcal_per_mol": 226.5}
{"substituent": "methoxy", "molecule": "COc1ncccc1-c1ccccc1", "product": "COc1[nH+]cccc1-c1ccccc1", "proton_affinity_kcal_per_mol": 223.7}
{"substituent": "isopropyl", "molecule": "CC(C)c1ncccc1-c1ccccc1", "product": "CC(C)c1[nH+]cccc1-c1ccccc1", "proton_affinity_kcal_per_mol": 231.6}
{"substituent": "vinyl", "molecule": "C=Cc1ncccc1-c1ccccc1", "product": "C=Cc1[nH+]cccc1-c1ccccc1", "proton_affinity_kcal_per_mol": 229.7}
{"substituent": "chloro", "molecule": "Clc1ncccc1-c1ccccc1", "product": "Clc1[nH+]cccc1-c1ccccc1", "proton_affinity_kcal_per_mol": 220.6}